Electron affinities of radicals (calculated, gas phase, 298.15 K, from a machine-learned potential, ±0.02 eV)

radical                       anion                          electron affinity (eV)
CN(C)c1cc([CH]C(=O)O)no1      CN(C)c1cc([CH-]C(=O)O)no1      2.247
[CH2]S(=O)(=O)c1cc(N(C)C)on1  [CH2-]S(=O)(=O)c1cc(N(C)C)on1  2.488
CN(C)c1cc([S])no1             CN(C)c1cc([S-])no1             2.610
CN(C)c1cc(C([NH])=O)on1       CN(C)c1cc(C([NH-])=O)on1       3.333
CN(C)c1cc(CC([O])=O)no1       CN(C)c1cc(CC(=O)[O-])no1       3.674